Computed conformers (isolated molecules, atoms numbered as in the SMILES, hydrogens last, ±0.004 eV):

**COc1ccc(C[C@H](C#N)OC(C)=O)cc1**

conformer	shape	ΔE (eV)
1	C1-O2-C3-C4 180°; C5-C6-C7-C8 -83°; C6-C7-C8-C9 -67°; C7-C8-O11-C12 -85°; C8-O11-C12-C13 -179°	0.000
2	C1-O2-C3-C4 0°; C5-C6-C7-C8 -84°; C6-C7-C8-C9 -67°; C7-C8-O11-C12 -85°; C8-O11-C12-C13 -180°	0.007
3	C1-O2-C3-C4 -180°; C5-C6-C7-C8 -91°; C6-C7-C8-C9 -175°; C7-C8-O11-C12 -154°; C8-O11-C12-C13 179°	0.016
4	C1-O2-C3-C4 0°; C5-C6-C7-C8 -85°; C6-C7-C8-C9 66°; C7-C8-O11-C12 -80°; C8-O11-C12-C13 178°	0.018
5	C1-O2-C3-C4 -179°; C5-C6-C7-C8 -83°; C6-C7-C8-C9 67°; C7-C8-O11-C12 -79°; C8-O11-C12-C13 178°	0.027

**CNc1cc(CO[C@H]2CC[C@H](N(C=O)C(C)=O)O2)cnn1**

conformer	shape	ΔE (eV)
1	C1-N2-C3-C4 169°; C4-C5-C6-O7 -143°; C5-C6-O7-C8 89°; C6-O7-C8-C9 -174°; C10-C11-N12-C13 -47°	0.000
2	C1-N2-C3-C4 170°; C4-C5-C6-O7 -89°; C5-C6-O7-C8 170°; C6-O7-C8-C9 -179°; C10-C11-N12-C13 -52°	0.148
3	C1-N2-C3-C4 -19°; C4-C5-C6-O7 131°; C5-C6-O7-C8 171°; C6-O7-C8-C9 -179°; C10-C11-N12-C13 -53°	0.155
4	C1-N2-C3-C4 169°; C4-C5-C6-O7 1°; C5-C6-O7-C8 -173°; C6-O7-C8-C9 177°; C10-C11-N12-C13 -62°	0.190
5	C1-N2-C3-C4 -170°; C4-C5-C6-O7 13°; C5-C6-O7-C8 78°; C6-O7-C8-C9 93°; C10-C11-N12-C13 -48°	0.231

**CNc1cc(CO[C@H]2CC[C@@H](N(C=O)C(C)=O)O2)cnn1**

conformer	shape	ΔE (eV)
1	C1-N2-C3-C4 178°; C4-C5-C6-O7 50°; C5-C6-O7-C8 89°; C6-O7-C8-C9 -177°; C10-C11-N12-C13 34°	0.000
2	C1-N2-C3-C4 23°; C4-C5-C6-O7 25°; C5-C6-O7-C8 95°; C6-O7-C8-C9 -170°; C10-C11-N12-C13 -136°	0.042
3	C1-N2-C3-C4 -15°; C4-C5-C6-O7 -18°; C5-C6-O7-C8 -84°; C6-O7-C8-C9 -61°; C10-C11-N12-C13 -139°	0.068
4	C1-N2-C3-C4 172°; C4-C5-C6-O7 119°; C5-C6-O7-C8 -63°; C6-O7-C8-C9 179°; C10-C11-N12-C13 95°	0.097
5	C1-N2-C3-C4 -169°; C4-C5-C6-O7 122°; C5-C6-O7-C8 -62°; C6-O7-C8-C9 -168°; C10-C11-N12-C13 53°	0.137

**O=C(Nc1cccc(CO)c1)[C@H]1CC[C@H]1COc1ccccn1**

conformer	shape	ΔE (eV)
1	O1-C2-N3-C4 -18°; C2-N3-C4-C5 28°; C7-C8-C9-O10 -111°; C8-C9-O10-H30 -175°; O1-C2-C12-C13 -14°	0.000
2	O1-C2-N3-C4 -12°; C2-N3-C4-C5 -172°; C7-C8-C9-O10 32°; C8-C9-O10-H30 -169°; O1-C2-C12-C13 16°	0.036
3	O1-C2-N3-C4 -11°; C2-N3-C4-C5 9°; C7-C8-C9-O10 -41°; C8-C9-O10-H30 165°; O1-C2-C12-C13 -10°	0.045
4	O1-C2-N3-C4 -8°; C2-N3-C4-C5 -169°; C7-C8-C9-O10 9°; C8-C9-O10-H30 -178°; O1-C2-C12-C13 -9°	0.068
5	O1-C2-N3-C4 -1°; C2-N3-C4-C5 180°; C7-C8-C9-O10 -59°; C8-C9-O10-H30 -56°; O1-C2-C12-C13 -15°	0.088